# Computed tautomers (gas phase, 298.15 K, ±0.5 kcal/mol)

{"tautomer_a": "CC(C)C1=NC(=C(N)O)C=N1", "tautomer_b": "CC(C)c1nc(C(N)=O)c[nH]1", "delta_h_a_to_b_kcal_per_mol": -20.6, "delta_g_a_to_b_kcal_per_mol": -20.7, "b_at_equilibrium": ">99"}
{"tautomer_a": "CC(C)c1nc(C(=N)O)c[nH]1", "tautomer_b": "CC(C)c1nc(C(N)=O)c[nH]1", "delta_h_a_to_b_kcal_per_mol": -12.7, "delta_g_a_to_b_kcal_per_mol": -13.2, "b_at_equilibrium": ">99"}
{"tautomer_a": "CC(C)C1=NC(C(=N)O)C=N1", "tautomer_b": "CC(C)c1nc(C(N)=O)c[nH]1", "delta_h_a_to_b_kcal_per_mol": -32.0, "delta_g_a_to_b_kcal_per_mol": -32.4, "b_at_equilibrium": ">99"}
{"tautomer_a": "CC(C)=C1NC=C(C(N)=O)N1", "tautomer_b": "CC(C)c1nc(C(N)=O)c[nH]1", "delta_h_a_to_b_kcal_per_mol": -29.9, "delta_g_a_to_b_kcal_per_mol": -28.5, "b_at_equilibrium": ">99"}
{"tautomer_a": "CC(C)=C1NC=C(C2CC2)N1", "tautomer_b": "CC(C)c1nc(C2CC2)c[nH]1", "delta_h_a_to_b_kcal_per_mol": -28.3, "delta_g_a_to_b_kcal_per_mol": -26.8, "b_at_equilibrium": ">99"}
{"tautomer_a": "CC(C)c1ncc(C2CC2)[nH]1", "tautomer_b": "CC(C)c1nc(C2CC2)c[nH]1", "delta_h_a_to_b_kcal_per_mol": -1.7, "delta_g_a_to_b_kcal_per_mol": -1.6, "b_at_equilibrium": 94}
{"tautomer_a": "CC(C)=C1N=CC(C=O)N1", "tautomer_b": "CC(C)c1nc(C=O)c[nH]1", "delta_h_a_to_b_kcal_per_mol": -27.0, "delta_g_a_to_b_kcal_per_mol": -26.7, "b_at_equilibrium": ">99"}
{"tautomer_a": "CC(C)C1=NC(=CO)C=N1", "tautomer_b": "CC(C)c1nc(C=O)c[nH]1", "delta_h_a_to_b_kcal_per_mol": -13.0, "delta_g_a_to_b_kcal_per_mol": -13.3, "b_at_equilibrium": ">99"}
{"tautomer_a": "CC(C)C1=NC(C=O)C=N1", "tautomer_b": "CC(C)c1nc(C=O)c[nH]1", "delta_h_a_to_b_kcal_per_mol": -20.6, "delta_g_a_to_b_kcal_per_mol": -20.0, "b_at_equilibrium": ">99"}
{"tautomer_a": "CC(C)=C1NC=C(CN)N1", "tautomer_b": "CC(C)c1nc(CN)c[nH]1", "delta_h_a_to_b_kcal_per_mol": -26.6, "delta_g_a_to_b_kcal_per_mol": -25.5, "b_at_equilibrium": ">99"}
{"tautomer_a": "CC(C)c1ncc(CN)[nH]1", "tautomer_b": "CC(C)c1nc(CN)c[nH]1", "delta_h_a_to_b_kcal_per_mol": 0.2, "delta_g_a_to_b_kcal_per_mol": -0.1, "b_at_equilibrium": 54}
{"tautomer_a": "CC(C)=C1NC=C(N(C)C)N1", "tautomer_b": "CC(C)c1nc(N(C)C)c[nH]1", "delta_h_a_to_b_kcal_per_mol": -28.4, "delta_g_a_to_b_kcal_per_mol": -27.5, "b_at_equilibrium": ">99"}
{"tautomer_a": "CC(C)c1ncc(N(C)C)[nH]1", "tautomer_b": "CC(C)c1nc(N(C)C)c[nH]1", "delta_h_a_to_b_kcal_per_mol": -3.3, "delta_g_a_to_b_kcal_per_mol": -3.4, "b_at_equilibrium": ">99"}
{"tautomer_a": "CC(C)=C1N=CC(=[N+]([O-])O)N1", "tautomer_b": "CC(C)c1nc([N+](=O)[O-])c[nH]1", "delta_h_a_to_b_kcal_per_mol": -22.5, "delta_g_a_to_b_kcal_per_mol": -21.0, "b_at_equilibrium": ">99"}
{"tautomer_a": "CC(C)=C1NC=C([N+](=O)[O-])N1", "tautomer_b": "CC(C)c1nc([N+](=O)[O-])c[nH]1", "delta_h_a_to_b_kcal_per_mol": -26.0, "delta_g_a_to_b_kcal_per_mol": -24.4, "b_at_equilibrium": ">99"}
{"tautomer_a": "CC(C)=C1N=CC([N+](=O)[O-])N1", "tautomer_b": "CC(C)c1nc([N+](=O)[O-])c[nH]1", "delta_h_a_to_b_kcal_per_mol": -18.4, "delta_g_a_to_b_kcal_per_mol": -17.8, "b_at_equilibrium": ">99"}
{"tautomer_a": "CC(C)c1ncc([N+](=O)[O-])[nH]1", "tautomer_b": "CC(C)c1nc([N+](=O)[O-])c[nH]1", "delta_h_a_to_b_kcal_per_mol": 0.2, "delta_g_a_to_b_kcal_per_mol": 0.0, "b_at_equilibrium": 49}
{"tautomer_a": "CC(C)=C1NC=CN1", "tautomer_b": "CC(C)c1ncc[nH]1", "delta_h_a_to_b_kcal_per_mol": -27.9, "delta_g_a_to_b_kcal_per_mol": -26.4, "b_at_equilibrium": ">99"}
{"tautomer_a": "CCc1cnc(-c2ccccc2)[nH]1", "tautomer_b": "CCc1c[nH]c(-c2ccccc2)n1", "delta_h_a_to_b_kcal_per_mol": -0.8, "delta_g_a_to_b_kcal_per_mol": -0.8, "b_at_equilibrium": 81}
{"tautomer_a": "CCc1cnc(C(F)(F)F)[nH]1", "tautomer_b": "CCc1c[nH]c(C(F)(F)F)n1", "delta_h_a_to_b_kcal_per_mol": -0.7, "delta_g_a_to_b_kcal_per_mol": -0.7, "b_at_equilibrium": 77}
{"tautomer_a": "CCC1=NC(C(N)=O)N=C1", "tautomer_b": "CCc1c[nH]c(C(N)=O)n1", "delta_h_a_to_b_kcal_per_mol": -23.7, "delta_g_a_to_b_kcal_per_mol": -23.7, "b_at_equilibrium": ">99"}
{"tautomer_a": "CCC1=NC(C(=N)O)N=C1", "tautomer_b": "CCc1c[nH]c(C(N)=O)n1", "delta_h_a_to_b_kcal_per_mol": -35.6, "delta_g_a_to_b_kcal_per_mol": -35.8, "b_at_equilibrium": ">99"}
{"tautomer_a": "CCC1=NC(=C(N)O)N=C1", "tautomer_b": "CCc1c[nH]c(C(N)=O)n1", "delta_h_a_to_b_kcal_per_mol": -19.8, "delta_g_a_to_b_kcal_per_mol": -20.1, "b_at_equilibrium": ">99"}
{"tautomer_a": "CCC1=NC(=CO)N=C1", "tautomer_b": "CCc1c[nH]c(C=O)n1", "delta_h_a_to_b_kcal_per_mol": -14.8, "delta_g_a_to_b_kcal_per_mol": -15.0, "b_at_equilibrium": ">99"}
{"tautomer_a": "CC=c1cnc(=CO)[nH]1", "tautomer_b": "CCc1c[nH]c(C=O)n1", "delta_h_a_to_b_kcal_per_mol": -27.4, "delta_g_a_to_b_kcal_per_mol": -27.0, "b_at_equilibrium": ">99"}
{"tautomer_a": "CCC1=NC(C=O)N=C1", "tautomer_b": "CCc1c[nH]c(C=O)n1", "delta_h_a_to_b_kcal_per_mol": -22.1, "delta_g_a_to_b_kcal_per_mol": -21.6, "b_at_equilibrium": ">99"}
{"tautomer_a": "CCc1cnc(C=O)[nH]1", "tautomer_b": "CCc1c[nH]c(C=O)n1", "delta_h_a_to_b_kcal_per_mol": -0.3, "delta_g_a_to_b_kcal_per_mol": -0.3, "b_at_equilibrium": 64}